Bonds broken and formed, computed (gas phase, 298.15 K, bond dissociation enthalpies in kJ/mol, from a machine-learned potential, ±2 kJ/mol)

CCCc1ccccn1 + C → CCCc1cccc(C)n1 + [H][H]: ΔH 33.6 kJ/mol
  broken: C-H in CCCc1ccccn1 446.8, C-H in C 438.0
  formed: C-C in CCCc1cccc(C)n1 415.8, H-H in [H][H] 435.4

CCCc1ccnnn1 + ClCl → CCl + ClCCc1ccnnn1: ΔH -86.8 kJ/mol
  broken: C-C in CCCc1ccnnn1 378.4, Cl-Cl in ClCl 242.0
  formed: C-Cl in CCl 349.7, C-Cl in ClCCc1ccnnn1 357.5

CCCc1nn[nH]n1 + OO → CCO + OCc1nn[nH]n1: ΔH -195.8 kJ/mol
  broken: C-C in CCCc1nn[nH]n1 339.5, O-O in OO 209.5
  formed: C-O in CCO 392.7, C-O in OCc1nn[nH]n1 352.1